Calculated positions (Å), displacements from the relaxed shape (Å), forces (kcal/mol/Å, ±0.2) and work on the way back, half of force times distance (kcal/mol), a distorted molecule. Atoms in the order of the SMILES, hydrogens last

CC(C)(C)[C@@H](Cl)CCCO

atom,x (Å),y (Å),z (Å),dx (Å),dy (Å),dz (Å),Fx (kcal/mol/Å),Fy (kcal/mol/Å),Fz (kcal/mol/Å),work (kcal/mol)
C1,1.683,0.324,0.984,-0.120,0.093,-0.094,133.5,0.0,123.3,13.8
C2,1.084,-0.839,0.542,0.098,0.108,0.009,-105.1,-139.8,-16.8,12.8
C3,2.043,-1.792,-0.386,0.140,-0.003,-0.033,-99.5,-51.7,64.4,8.0
C4,0.474,-1.723,1.719,-0.006,0.073,0.023,63.9,-35.8,-0.8,1.5
C5,-0.215,-0.472,-0.209,-0.052,-0.097,0.108,78.0,85.4,-101.7,11.7
Cl6,-1.021,-1.718,-1.061,0.093,-0.006,0.027,-26.9,-35.0,-6.9,1.2
C7,-1.141,0.547,0.357,-0.014,0.001,-0.054,18.9,-4.4,123.7,3.5
C8,-2.161,1.154,-0.440,0.058,0.000,0.027,-106.7,-49.2,-100.4,4.4
C9,-1.612,1.806,-1.717,0.077,-0.043,-0.015,-95.0,37.2,24.3,4.6
O10,-0.682,2.713,-1.304,0.020,-0.079,-0.012,45.8,57.0,-0.7,1.8
H11,1.294,0.713,1.937,0.040,-0.084,0.109,-8.0,14.1,-22.2,2.0
H12,2.101,0.965,0.270,0.008,0.051,-0.007,1.8,30.5,-20.8,-0.9
H13,2.716,-0.211,1.521,0.004,-0.064,-0.024,-46.3,39.9,-30.0,1.0
H14,1.342,-2.699,-0.780,-0.046,-0.035,-0.039,41.1,45.2,25.9,2.2
H15,2.182,-1.220,-1.231,-0.087,-0.016,-0.032,36.9,25.6,-41.9,1.1
H16,2.833,-2.216,0.283,0.068,-0.091,0.060,-5.9,17.5,-26.9,1.8
H17,-0.262,-1.255,2.395,-0.145,-0.046,0.001,21.1,4.8,-2.2,1.6
H18,1.423,-2.227,2.241,0.093,-0.026,-0.005,-51.8,26.0,-9.6,2.7
H19,-0.076,-2.557,1.252,0.046,0.073,-0.088,7.7,5.1,3.2,-0.2
H20,0.267,0.118,-1.102,-0.015,-0.036,0.057,-15.8,-18.2,23.9,-1.1
H21,-1.628,-0.090,1.201,-0.032,-0.094,-0.032,10.0,40.2,-15.5,1.8
H22,-0.587,1.530,0.789,-0.046,0.172,-0.050,-15.0,-63.7,-12.6,4.8
H23,-2.828,1.826,0.046,-0.052,-0.049,-0.086,4.4,19.6,21.1,1.5
H24,-3.110,0.335,-0.807,-0.190,-0.048,-0.021,68.2,41.6,16.2,7.6
H25,-2.485,2.289,-2.278,0.024,-0.063,-0.059,22.4,-10.1,16.7,-0.1
H26,-1.237,1.109,-2.342,0.020,-0.009,0.049,33.4,-56.0,-48.1,0.6
H27,-0.446,3.396,-1.971,-0.038,0.119,0.093,-11.3,-25.5,14.6,0.6

Sum of the work: 90.5 kcal/mol. Energy above the relaxed shape: 95.5 kcal/mol